Distorted molecules: calculated positions (Å) and forces (meV/Å, ±9); atoms in the order of the SMILES, hydrogens last

# C#CC/C(C)=C/[SiH3]

Energy above the relaxed shape: 715 meV

atom	x (Å)	y (Å)	z (Å)	Fx (meV/Å)	Fy (meV/Å)	Fz (meV/Å)
C1	-2.372	-0.699	-2.354	578	1552	720
C2	-1.726	0.188	-1.773	-1421	-3276	-1596
C3	-0.817	1.022	-1.012	-3989	3653	-3553
C4	-0.009	0.474	-0.059	4939	-2082	4396
C5	0.884	1.494	0.699	-56	-1227	-1048
C6	0.147	-0.835	0.213	-983	-517	-217
Si7	1.263	-1.711	1.407	-346	957	848
H8	-3.050	-1.377	-2.893	853	817	647
H9	-0.266	1.651	-1.751	-74	-331	551
H10	-1.511	1.754	-0.523	580	-79	-173
H11	0.238	2.185	1.166	-725	922	760
H12	1.461	2.068	-0.032	211	-164	202
H13	1.526	1.030	1.470	-274	215	-590
H14	-0.553	-1.505	-0.298	221	145	-139
H15	2.646	-1.390	1.123	598	-46	-195
H16	1.031	-3.145	1.374	-65	-375	-151
H17	1.060	-1.251	2.831	-47	-166	-460

Bond to hydrogen, length, relaxed length, force on H away from its neighbour:
C1–H8 1.100 1.062 -1346
C3–H9 1.116 1.094 -588
C3–H10 1.121 1.093 -486
C5–H11 1.055 1.092 1384
C5–H12 1.094 1.091 -110
C5–H13 1.105 1.087 -661
C6–H14 1.095 1.085 -165
Si7–H15 1.448 1.478 599
Si7–H16 1.453 1.476 384
Si7–H17 1.510 1.479 -478

# CC(=O)NNC(=S)NNC(C)=O

Energy above the relaxed shape: 10074 meV

atom	x (Å)	y (Å)	z (Å)	Fx (meV/Å)	Fy (meV/Å)	Fz (meV/Å)
C1	-0.927	1.497	3.023	-7739	523	7426
C2	-0.408	1.015	1.863	2392	-2198	-3588
O3	-0.306	1.719	0.825	408	-3909	3098
N4	0.091	-0.497	2.290	8209	11279	-11977
N5	0.787	-0.942	0.836	-8277	-5275	3116
C6	-0.355	-1.479	0.015	4706	1429	-595
S7	-1.786	-1.822	0.560	-2360	-880	625
N8	0.012	-1.643	-1.337	1632	2350	2633
N9	1.207	-1.079	-1.753	4618	-8964	1201
C10	1.404	-0.154	-2.620	-5384	6610	-676
C11	-0.119	0.770	-2.420	6271	2878	-6975
O12	2.377	0.288	-3.126	1461	-794	-787
H13	-2.042	1.972	2.771	3245	-226	718
H14	-0.332	1.990	3.851	-590	-179	-1650
H15	-1.554	0.521	3.819	2224	2262	-2367
H16	-0.369	-1.006	2.844	-4956	-6031	4356
H17	1.421	-0.551	0.246	2730	2805	-747
H18	-0.493	-2.155	-1.972	-1582	-1224	-1303
H19	2.041	-1.967	-2.040	-2578	2977	1605
H20	-0.053	0.975	-1.459	-580	1074	4370
H21	-0.822	0.154	-2.833	-2251	-753	-777
H22	0.244	1.940	-3.165	-1598	-3753	2295

Bond to hydrogen, length, relaxed length, force on H away from its neighbour:
C1–H13 1.238 1.085 -3156
C1–H14 1.133 1.089 -1594
C1–H15 1.407 1.087 -3900
N4–H16 0.882 1.007 8803
N5–H17 0.950 1.006 3439
N8–H18 0.959 1.007 2348
N9–H19 1.252 1.009 -4198
C11–H20 0.985 1.091 4449
C11–H21 1.022 1.090 2317
C11–H22 1.434 1.083 -4660

# C=C[C@H](C[C@@H](C=C)c1ccc(F)cc1)B(O)O

Energy above the relaxed shape: 2530 meV

atom	x (Å)	y (Å)	z (Å)	Fx (meV/Å)	Fy (meV/Å)	Fz (meV/Å)
C1	2.422	1.977	-1.963	-220	-1638	2689
C2	1.709	1.906	-0.782	1832	-1362	-2725
C3	1.772	0.808	0.187	4708	-2099	764
C4	0.510	0.156	0.609	-1392	5021	4522
C5	-0.321	-0.383	-0.451	-2502	158	834
C6	0.334	-1.552	-0.860	2685	-4814	-4019
C7	0.876	-1.777	-2.102	-602	546	299
C8	-1.746	-0.770	0.056	1010	3949	-3059
C9	-2.787	-0.039	-0.562	2166	-337	-822
C10	-4.030	-0.269	-0.140	-4794	-795	1043
C11	-4.296	-1.181	0.902	3748	-45	35
F12	-5.491	-1.424	1.337	-1873	-139	274
C13	-3.191	-1.829	1.566	-6331	850	-304
C14	-2.011	-1.546	1.119	6648	-1528	1012
B15	2.872	1.226	1.430	-1084	1789	-1875
O16	3.826	2.283	1.241	-1403	-2467	1210
O17	2.689	0.634	2.622	1032	221	607
H18	2.331	2.862	-2.521	129	783	-945
H19	3.145	1.158	-2.226	-929	1020	82
H20	1.070	2.688	-0.546	-1203	1504	391
H21	2.437	-0.084	-0.234	-979	1631	110
H22	0.637	-0.466	1.494	227	-472	-345
H23	-0.071	1.108	1.160	785	-2144	-1313
H24	-0.354	0.356	-1.248	-412	-118	-200
H25	0.432	-2.443	-0.223	-232	768	348
H26	1.377	-2.663	-2.514	-301	56	1028
H27	0.781	-1.040	-2.893	-60	391	242
H28	-2.668	0.647	-1.421	418	-516	685
H29	-4.934	0.183	-0.620	981	-242	459
H30	-3.387	-2.463	2.378	-181	-691	900
H31	-1.106	-2.006	1.666	-1421	645	-934
H32	3.772	2.561	0.340	-15	377	-880
H33	3.367	0.962	3.238	-436	-301	-113

Bond to hydrogen, length, relaxed length, force on H away from its neighbour:
C1–H18 1.050 1.081 1151
C1–H19 1.124 1.082 -1360
C2–H20 1.037 1.087 1964
C3–H21 1.190 1.098 -1809
C4–H22 1.089 1.091 16
C4–H23 1.244 1.094 -2589
C5–H24 1.087 1.093 79
C6–H25 1.100 1.086 -441
C7–H26 1.098 1.081 -568
C7–H27 1.085 1.082 94
C9–H28 1.106 1.083 -807
C10–H29 1.119 1.079 -1087
C13–H30 1.049 1.080 1148
C14–H31 1.153 1.082 -1815
O16–H32 0.944 0.961 951
O17–H33 0.973 0.960 -477

# C/C(=C\Cc1ccccc1)C(N)=O

Energy above the relaxed shape: 571 meV

atom	x (Å)	y (Å)	z (Å)	Fx (meV/Å)	Fy (meV/Å)	Fz (meV/Å)
C1	2.626	-1.377	-0.344	2759	-434	600
C2	1.474	-1.515	0.535	-553	-734	220
C3	0.688	-0.543	0.983	309	1022	223
C4	0.832	0.918	0.720	-1478	492	-2062
C5	-0.454	1.453	-0.078	2364	-978	1988
C6	-0.688	0.961	-1.361	-29	1344	1762
C7	-1.774	1.434	-2.002	-2381	583	-682
C8	-2.718	2.301	-1.392	2515	-492	841
C9	-2.417	2.787	-0.120	-1332	288	363
C10	-1.286	2.349	0.574	-523	-383	-1827
C11	1.229	-2.921	0.977	-2228	1587	-487
N12	-0.071	-3.213	1.294	-778	-1532	354
O13	2.082	-3.740	1.017	2178	-1832	230
H14	3.571	-1.694	0.220	-1254	236	-633
H15	2.826	-0.367	-0.624	-89	678	-374
H16	2.630	-2.010	-1.225	-343	-90	-73
H17	-0.093	-0.764	1.675	-446	-332	358
H18	1.688	1.140	0.080	61	-41	262
H19	0.900	1.491	1.625	133	148	493
H20	-0.016	0.318	-1.830	981	-1039	-563
H21	-1.984	1.069	-2.982	-157	-74	-635
H22	-3.558	2.636	-1.913	-1160	351	-687
H23	-3.150	3.450	0.382	657	-365	-400
H24	-1.080	2.705	1.546	265	227	839
H25	-0.825	-2.660	0.920	219	-49	55
H26	-0.272	-4.225	1.429	312	1419	-163

Bond to hydrogen, length, relaxed length, force on H away from its neighbour:
C1–H14 1.145 1.089 -1412
C1–H15 1.067 1.085 723
C1–H16 1.085 1.089 111
C3–H17 1.067 1.085 628
C4–H18 1.092 1.089 -114
C4–H19 1.073 1.092 503
C6–H20 1.042 1.083 1528
C7–H21 1.067 1.082 640
C8–H22 1.044 1.082 1389
C9–H23 1.109 1.081 -834
C10–H24 1.055 1.082 901
N12–H25 1.007 1.001 -211
N12–H26 1.041 1.004 -1461

# COC/C=N/COc1ccccc1

Energy above the relaxed shape: 686 meV

atom	x (Å)	y (Å)	z (Å)	Fx (meV/Å)	Fy (meV/Å)	Fz (meV/Å)
C1	-2.051	2.018	-0.859	-2	-23	4
O2	-1.060	3.008	-0.676	-8	-1	-8
C3	-0.534	2.989	0.630	49	48	8
C4	0.281	1.755	0.891	13	-2	-36
N5	0.218	1.159	2.008	4	-40	17
C6	1.057	0.008	2.235	-7	39	54
O7	1.801	-0.468	1.132	-24	-50	-77
C8	1.143	-1.230	0.206	76	45	68
C9	-0.229	-1.464	0.214	160	-234	-369
C10	-0.789	-2.264	-0.782	191	-1402	-2061
C11	-0.052	-2.892	-1.872	4574	6468	8091
C12	1.371	-2.568	-1.780	-1861	-1092	-1077
C13	1.944	-1.780	-0.794	-469	-138	-86
H14	-1.641	1.009	-0.751	-3	11	-5
H15	-2.865	2.144	-0.139	0	1	0
H16	-2.439	2.137	-1.866	0	1	-6
H17	-1.320	3.066	1.385	-17	2	7
H18	0.113	3.865	0.706	-20	-27	-2
H19	0.927	1.421	0.075	-12	7	14
H20	1.797	0.283	2.985	-13	-8	-15
H21	0.433	-0.790	2.638	-1	3	-4
H22	-0.866	-1.026	0.967	-37	-29	-38
H23	-1.854	-2.444	-0.772	-132	110	188
H24	-0.443	-3.434	-2.549	-2686	-3723	-4650
H25	2.000	-2.993	-2.551	230	69	35
H26	3.005	-1.582	-0.776	-4	-36	-51

Bond to hydrogen, length, relaxed length, force on H away from its neighbour:
C1–H14 1.094 1.094 -12
C1–H15 1.094 1.094 0
C1–H16 1.086 1.086 6
C3–H17 1.093 1.093 17
C3–H18 1.092 1.092 -34
C4–H19 1.093 1.093 -20
C6–H20 1.089 1.089 -21
C6–H21 1.090 1.090 -3
C9–H22 1.079 1.079 -16
C10–H23 1.080 1.080 114
C11–H24 0.951 1.081 6534
C12–H25 1.082 1.082 82
C13–H26 1.079 1.079 -11

# C#C[C@H]1CC[C@@H](C2CC2)C1=O

Energy above the relaxed shape: 148 meV

atom	x (Å)	y (Å)	z (Å)	Fx (meV/Å)	Fy (meV/Å)	Fz (meV/Å)
C1	-2.485	1.618	1.048	10	-47	-23
C2	-2.211	0.571	0.516	22	126	23
C3	-1.828	-0.678	-0.138	2385	2481	-663
C4	-1.537	-0.478	-1.630	36	51	-7
C5	-0.119	0.100	-1.639	10	-1	-32
C6	0.635	-0.693	-0.565	-14	-6	-2
C7	1.792	0.064	0.040	7	3	39
C8	2.357	-0.246	1.395	-6	29	-27
C9	1.575	1.023	1.178	-30	-35	6
C10	-0.458	-1.118	0.417	64	72	-56
O11	-0.306	-1.745	1.432	-14	-23	17
H12	-2.745	2.533	1.521	-2	2	4
H13	-2.508	-1.387	0.059	-2514	-2633	705
H14	-2.267	0.167	-2.114	10	-13	3
H15	-1.552	-1.450	-2.127	-4	-9	6
H16	0.356	0.034	-2.617	-3	0	17
H17	-0.150	1.151	-1.348	-3	-6	2
H18	1.003	-1.632	-0.995	5	4	-1
H19	2.513	0.382	-0.702	11	2	-10
H20	3.426	-0.164	1.516	5	0	0
H21	1.878	-1.024	1.967	-10	-17	11
H22	0.583	1.071	1.608	25	5	-11
H23	2.109	1.960	1.161	10	14	-1

Bond to hydrogen, length, relaxed length, force on H away from its neighbour:
C1–H12 1.062 1.062 4
C3–H13 1.002 1.088 3708
C4–H14 1.088 1.088 -16
C4–H15 1.092 1.092 5
C5–H16 1.089 1.089 -17
C5–H17 1.091 1.091 -5
C6–H18 1.096 1.096 -1
C7–H19 1.082 1.082 15
C8–H20 1.079 1.079 5
C8–H21 1.078 1.078 23
C9–H22 1.082 1.082 -27
C9–H23 1.079 1.079 17